Calculated reaction enthalpies from bond strengths (isolated molecules, 298.15 K, bond dissociation enthalpies in kJ/mol, ±2 kJ/mol)

COc1ccc2cc(Cl)oc2c1 + Br (hydrogen bromide) → COc1ccc2cc(Br)oc2c1 + Cl (hydrogen chloride); broken C-Cl in COc1ccc2cc(Cl)oc2c1 425, Br-H in Br (hydrogen bromide) 365; formed C-Br in COc1ccc2cc(Br)oc2c1 361, Cl-H in Cl (hydrogen chloride) 431; ΔH 790 - 792 = -2 kJ/mol

CC(=O)Nc1cc(C#N)[nH]n1 + S (hydrogen sulfide) → N#Cc1cc(S)n[nH]1 + CC(N)=O (acetamide); broken C-N in CC(=O)Nc1cc(C#N)[nH]n1 491, S-H in S (hydrogen sulfide) 380; formed C-S in N#Cc1cc(S)n[nH]1 387, N-H in CC(N)=O (acetamide) 467; ΔH 871 - 854 = 17 kJ/mol